Computed deprotonation enthalpies of N#Cc1cncc(N)c1 (gas phase, 298.15 K, machine-learned potential, ±2 kJ/mol):

ion formed	atom	deprotonation enthalpy (kJ/mol)
N#Cc1cncc([NH-])c1	N	1457.0